Relaxed molecules: computed positions (Å); atoms in the order of the SMILES, hydrogens last

# CC/C=C/C=N/C(F)(F)F

atom x y z
C1 2.587 1.161 0.857
C2 2.195 -0.286 1.102
C3 0.846 -0.674 0.591
C4 -0.014 0.128 -0.050
C5 -1.300 -0.368 -0.495
N6 -2.126 0.395 -1.104
C7 -3.343 -0.223 -1.483
F8 -4.015 -0.719 -0.432
F9 -3.154 -1.240 -2.337
F10 -4.134 0.656 -2.080
H11 3.577 1.359 1.261
H12 1.887 1.845 1.336
H13 2.607 1.389 -0.208
H14 2.225 -0.507 2.173
H15 2.932 -0.957 0.651
H16 0.550 -1.706 0.760
H17 0.204 1.166 -0.258
H18 -1.524 -1.417 -0.284

Bonds of each atom but hydrogen, with their lengths:
C1: C2 1.519, H11 1.087, H12 1.090, H13 1.089
C2: C1 1.519, C3 1.494, H14 1.094, H15 1.094
C3: C2 1.494, C4 1.339, H16 1.087
C4: C3 1.339, C5 1.448, H17 1.081
C5: C4 1.448, N6 1.279, H18 1.093
N6: C5 1.279, C7 1.417
C7: N6 1.417, F8 1.342, F9 1.341, F10 1.325
F8: C7 1.342
F9: C7 1.341
F10: C7 1.325

Double bonds: C3=C4, C5=N6

Angles: C1–C2–C3 115°, C2–C3–C4 126°, C3–C4–C5 121°, C4–C5–N6 121°, C5–N6–C7 115°, N6–C7–F8 112°, N6–C7–F9 112°, N6–C7–F10 110°, F8–C7–F9 107°, F8–C7–F10 107°, F9–C7–F10 107°

# O=C(Cc1ccco1)C[N+](=O)[O-]

atom x y z
O1 0.295 -0.167 -3.128
C2 0.103 0.076 -1.964
C3 1.239 0.338 -0.990
C4 0.962 -0.169 0.376
C5 0.686 0.431 1.560
C6 0.435 -0.622 2.498
C7 0.572 -1.778 1.809
O8 0.891 -1.526 0.508
C9 -1.323 0.056 -1.427
N10 -1.643 1.248 -0.588
O11 -2.517 1.125 0.249
O12 -1.027 2.278 -0.831
H13 1.384 1.416 -0.942
H14 2.134 -0.111 -1.418
H15 0.653 1.492 1.737
H16 0.185 -0.526 3.539
H17 0.489 -2.814 2.078
H18 -2.017 0.072 -2.262
H19 -1.500 -0.818 -0.805

Bonds of each atom but hydrogen, with their lengths:
O1: C2 1.204
C2: O1 1.204, C3 1.519, C9 1.524
C3: C2 1.519, C4 1.483, H13 1.089, H14 1.089
C4: C3 1.483, C5 1.356, O8 1.365
C5: C4 1.356, C6 1.432, H15 1.076
C6: C5 1.432, C7 1.353, H16 1.075
C7: C6 1.353, O8 1.363, H17 1.074
O8: C4 1.365, C7 1.363
C9: C2 1.524, N10 1.492, H18 1.086, H19 1.087
N10: C9 1.492, O11 1.216, O12 1.225
O11: N10 1.216
O12: N10 1.225

Double bonds: O1=C2, N10=O11
Aromatic bonds: C4:C5, C4:O8, C5:C6, C6:C7, C7:O8

Angles: O1–C2–C3 122°, O1–C2–C9 119°, C3–C2–C9 118°, C2–C3–C4 113°, C3–C4–C5 134°, C3–C4–O8 116°, C5–C4–O8 110°, C4–C5–C6 106°, C5–C6–C7 106°, C6–C7–O8 111°, C4–O8–C7 107°, C2–C9–N10 113°, C9–N10–O11 117°, C9–N10–O12 117°, O11–N10–O12 126°